Calculated reaction enthalpies from bond strengths (gas phase, 298.15 K, bond dissociation enthalpies in kJ/mol, from a machine-learned potential, ±3 kJ/mol)

CC#CC(c1ccccc1)c1ccc(C#N)cc1 + C (methane) → CC#CC + N#Cc1ccc(Cc2ccccc2)cc1; broken C-C in CC#CC(c1ccccc1)c1ccc(C#N)cc1 438.7, C-H in C (methane) 438.0; formed C-C in CC#CC 523.6, C-H in N#Cc1ccc(Cc2ccccc2)cc1 346.0; ΔH 876.7 - 869.6 = 7.1 kJ/mol

CC(=O)CCN(C=O)CCO + F (hydrogen fluoride) → CC(=O)CCN(C=O)CF + CO (methanol); broken C-C in CC(=O)CCN(C=O)CCO 341.7, F-H in F (hydrogen fluoride) 570.3; formed C-F in CC(=O)CCN(C=O)CF 462.6, C-H in CO (methanol) 401.6; ΔH 912.0 - 864.2 = 47.8 kJ/mol